A molecule relaxed and distorted: calculated positions (Å); atoms in the order of the SMILES, hydrogens last

C#C[C@H](CO)CC=O:

Relaxed:
16
positions
C -1.355 1.876 -1.579
C -0.790 0.873 -1.219
C -0.124 -0.335 -0.731
C -1.007 -1.018 0.329
O -0.346 -2.091 0.957
C 1.287 -0.027 -0.187
C 1.217 0.760 1.092
O 1.065 0.230 2.171
H -1.851 2.753 -1.910
H 0.004 -1.027 -1.565
H -1.335 -0.274 1.059
H -1.893 -1.417 -0.160
H 0.217 -1.710 1.640
H 1.851 0.525 -0.938
H 1.784 -0.972 0.020
H 1.275 1.856 1.020

238.5 kJ/mol higher:
16
positions
C -1.355 1.876 -1.579
C -0.790 0.873 -1.219
C -0.124 -0.335 -0.731
C -1.007 -1.018 0.329
O -0.346 -2.091 0.957
C 1.287 -0.027 -0.187
C 1.217 0.760 1.092
O 1.019 0.071 2.495
H -1.851 2.753 -1.910
H 0.004 -1.027 -1.565
H -1.335 -0.274 1.059
H -1.893 -1.417 -0.160
H 0.217 -1.710 1.640
H 1.851 0.525 -0.938
H 1.784 -0.972 0.020
H 1.275 1.856 1.020